Calculated forces (meV/Å, ±9) and positions (Å), distorted molecules. Atoms in the order of the SMILES, hydrogens last

C=CCS/C=C\C(=O)O

Energy above the relaxed shape: 622 meV

C1: force (-722, 526, 3330); at (-2.638, 0.322, 1.471)
C2: force (1242, 12, -2847); at (-2.425, 0.213, 0.210)
C3: force (-960, 2470, -82); at (-1.560, 1.158, -0.564)
S4: force (615, -621, 450); at (-0.093, 0.481, -1.328)
C5: force (-1125, 867, 345); at (0.722, -0.011, 0.152)
C6: force (-75, -131, -325); at (1.925, -0.569, 0.288)
C7: force (3826, -1756, 5449); at (2.677, -0.918, -0.896)
O8: force (-2248, 1134, -6442); at (2.385, -0.759, -1.982)
O9: force (-2391, 1128, 3122); at (3.926, -1.510, -0.591)
H10: force (-237, -418, -46); at (-3.238, -0.367, 2.030)
H11: force (259, 165, -235); at (-2.289, 1.144, 2.082)
H12: force (-247, -388, -280); at (-2.792, -0.629, -0.337)
H13: force (-187, -1363, -605); at (-1.302, 2.085, 0.057)
H14: force (478, -644, 754); at (-2.126, 1.605, -1.435)
H15: force (384, -265, -493); at (0.141, 0.254, 1.051)
H16: force (201, -107, 609); at (2.331, -0.796, 1.241)
H17: force (1189, -608, -2705); at (4.321, -1.722, -1.386)

CC(C)CC(O)(O)C(N)=O

Energy above the relaxed shape: 9347 meV

C1: force (2989, 570, -5706); at (0.278, 1.981, 0.528)
C2: force (-8834, 8955, -9059); at (0.797, 0.730, -0.184)
C3: force (-5194, 11883, 7292); at (1.652, 1.247, -1.412)
C4: force (-3183, 5256, 6206); at (-0.309, -0.075, -0.927)
C5: force (-731, 2336, -3551); at (-1.231, -0.766, 0.236)
O6: force (2351, -2140, 3643); at (-2.208, 0.188, 0.682)
O7: force (-7141, -3540, 332); at (-1.690, -1.738, -0.560)
C8: force (8545, -471, 5037); at (-0.559, -1.417, 1.335)
N9: force (-7803, 7360, -4832); at (0.478, -2.603, 0.923)
O10: force (-2784, -2308, -4525); at (-0.229, -0.839, 2.468)
H11: force (-50, 991, 1555); at (1.227, 2.483, 0.587)
H12: force (368, -577, 351); at (-0.282, 2.594, -0.225)
H13: force (-2470, -584, 4483); at (-0.355, 1.864, 1.261)
H14: force (7682, -7369, 6806); at (1.400, 0.241, 0.240)
H15: force (-725, -253, 140); at (2.508, 1.908, -1.142)
H16: force (6183, -12426, -6971); at (1.993, 0.557, -1.795)
H17: force (-371, 389, -29); at (1.054, 1.763, -2.145)
H18: force (3224, -5620, -3838); at (0.253, -0.679, -1.387)
H19: force (986, -764, 1444); at (-0.994, 0.517, -1.631)
H20: force (-1641, 1403, -2715); at (-1.913, 0.058, 1.708)
H21: force (4671, 1250, -1810); at (-2.917, -2.105, -0.042)
H22: force (286, -1600, -225); at (0.093, -3.015, 0.115)
H23: force (3645, -2742, 5972); at (0.893, -2.761, 1.698)

CC(C)[C@H](O)[C@H](O)C[S@](C)=O

Energy above the relaxed shape: 7332 meV

C1: force (-2365, 5218, 4826); at (-0.807, 1.802, 0.493)
C2: force (9689, -4255, -3459); at (0.540, 1.520, 0.724)
C3: force (-20874, 8840, -3109); at (1.548, 2.385, 1.582)
C4: force (-11663, 3994, 1484); at (0.939, -0.080, 1.099)
O5: force (8848, 7304, -2702); at (2.090, -0.457, 0.964)
C6: force (-682, 2765, -475); at (0.091, -1.100, 0.340)
O7: force (656, -700, 1620); at (0.446, -2.320, 0.802)
C8: force (-5255, 1068, -2741); at (0.431, -0.991, -1.091)
S9: force (2536, -3119, 1910); at (-0.656, -2.090, -2.210)
C10: force (-346, 651, -4491); at (-2.222, -1.299, -2.120)
O11: force (-909, 1353, -1666); at (-0.641, -3.375, -1.312)
H12: force (116, -1651, -579); at (-0.898, 2.963, 0.421)
H13: force (-1301, -1246, -1340); at (-1.267, 1.376, -0.320)
H14: force (-24, -908, -2221); at (-1.299, 1.785, 1.575)
H15: force (-1725, 913, 1348); at (1.191, 1.425, -0.299)
H16: force (17159, -9055, 3295); at (2.246, 1.981, 1.765)
H17: force (980, -255, 272); at (1.467, 3.397, 1.171)
H18: force (552, 559, -133); at (0.972, 2.398, 2.542)
H19: force (476, -916, 669); at (0.490, 0.002, 2.106)
H20: force (1361, -8445, 2262); at (2.243, -1.260, 1.179)
H21: force (-1183, -78, 704); at (-0.943, -0.854, 0.414)
H22: force (-471, -1725, -812); at (0.011, -2.891, 0.187)
H23: force (62, 1104, 1028); at (0.226, -0.121, -1.714)
H24: force (4571, -1698, -1057); at (1.362, -1.215, -1.300)
H25: force (2545, 2083, 1667); at (-3.099, -1.977, -2.681)
H26: force (-1384, 508, 2752); at (-2.311, -1.099, -1.126)
H27: force (-1368, -2311, 947); at (-1.918, -0.263, -2.671)